# Computed enthalpies of isomers (isolated molecules, 298.15 K)

## C7H13FO (±0.018 eV)

isomer	ΔH relative to the lowest isomer listed (eV)
CO[C@H]1CCCC[C@@H]1F	0.172
CC(C)(C)CC(=O)CF	0.000

## C10H18ClNS (±0.01 eV)

isomer	ΔH relative to the lowest isomer listed (eV)
NC[C@H]1CC[C@H]2CCSC[C@H]2[C@H]1Cl	0.369
NC[C@H]1CC[C@H]2CCSC[C@H]2[C@@H]1Cl	0.356
NC[C@H]1CC[C@H]2CCSC[C@@H]2[C@H]1Cl	0.262
NC[C@H]1CC[C@@H]2CCSC[C@H]2[C@H]1Cl	0.000

## C11H12FNO3 (±0.03 eV)

isomer	ΔH relative to the lowest isomer listed (eV)
COC(=O)CC(=N)OCc1ccc(F)cc1	1.377
CC(=O)OCC(=N)OCc1ccc(F)cc1	1.267
CC(=O)N[C@H](Cc1ccc(F)cc1)C(=O)O	0.000

## C11H11Br (±0.01 eV)

isomer	ΔH relative to the lowest isomer listed (eV)
Br/C=C/C=C\Cc1ccccc1	0.081
Br/C=C\C=C/Cc1ccccc1	0.065
Br/C=C/C=C/Cc1ccccc1	0.019
Br/C=C\C=C\Cc1ccccc1	0.000